Tautomeric equilibria, calculated (gas phase, 298.15 K, ±3 kJ/mol):

tautomer A,tautomer B,ΔH (A to B) (kJ/mol),ΔG (A to B) (kJ/mol)
Clc1nccc(Cc2ccccc2)n1,ClC1=NC(=Cc2ccccc2)C=CN1,60.2,58.0
Clc1nccc(Cc2ccccc2)n1,ClC1=NC=CC(=Cc2ccccc2)N1,56.0,55.6
FC(F)(F)c1ccnc(Cc2ccccc2)n1,FC(F)(F)C1=NC(=Cc2ccccc2)NC=C1,77.4,76.1
FC(F)(F)c1ccnc(Cc2ccccc2)n1,FC(F)(F)C1=CC=NC(=Cc2ccccc2)N1,83.7,82.3
FC(F)(F)c1ccnc(S)n1,FC(F)(F)c1ccnc(=S)[nH]1,41.7,41.4
FC(F)(F)c1ccnc(S)n1,FC(F)(F)c1cc[nH]c(=S)n1,34.5,34.4
Fc1nccc(Cc2ccccc2)n1,FC1=NC(=Cc2ccccc2)C=CN1,67.1,64.7
Fc1nccc(Cc2ccccc2)n1,FC1=NC=CC(=Cc2ccccc2)N1,62.5,62.3
N#Cc1ccnc(C(N)=O)n1,N#Cc1ccnc(C(=N)O)n1,49.1,51.6
N#Cc1ccnc(Cc2ccccc2)n1,N#CC1=NC(=Cc2ccccc2)NC=C1,75.9,75.1
N#Cc1ccnc(Cc2ccccc2)n1,N#CC1=CC=NC(=Cc2ccccc2)N1,82.2,80.6